Distorted molecules: calculated positions (Å) and forces (eV/Å, ±0.009); atoms in the order of the SMILES, hydrogens last

OCC[C@H](Br)CBr

Energy above the relaxed shape: 0.882 eV

atom x y z Fx Fy Fz
O1 -0.874 -2.162 0.419 -2.536 0.332 -3.260
C2 -1.284 -0.906 0.938 3.417 0.752 2.719
C3 -0.680 0.303 0.149 -0.320 -1.878 -0.935
C4 0.845 0.201 -0.024 -1.953 -2.617 2.533
Br5 1.672 0.505 1.704 0.326 0.242 0.876
C6 1.408 1.179 -0.856 -0.946 3.892 -2.998
Br7 0.875 0.788 -2.759 0.113 0.099 0.305
H8 -1.445 -2.222 -0.453 1.949 -0.333 2.414
H9 -2.331 -0.781 1.041 -1.107 -0.104 -0.033
H10 -0.803 -0.936 2.010 -1.119 0.358 -1.816
H11 -0.922 1.263 0.632 -0.247 -0.321 -0.532
H12 -1.107 0.117 -0.897 0.385 1.075 1.180
H13 1.142 -0.843 -0.185 -0.138 0.455 -0.552
H14 1.011 2.252 -0.697 0.573 -1.836 -0.033
H15 2.445 1.215 -0.937 1.602 -0.115 0.131

C=C(C)/C=C/C=C/c1ccco1

Energy above the relaxed shape: 0.463 eV

atom x y z Fx Fy Fz
C1 -1.297 2.542 -3.508 -0.655 -0.318 -0.170
C2 -0.530 2.341 -2.431 0.039 -1.098 -0.153
C3 0.520 3.301 -2.036 -0.690 1.388 0.617
C4 -0.665 1.094 -1.670 -0.333 0.493 0.004
C5 0.034 0.800 -0.559 0.717 1.271 -0.631
C6 -0.109 -0.357 0.199 -1.651 -3.332 0.589
C7 0.588 -0.738 1.308 -0.593 0.815 -1.367
C8 0.408 -1.952 2.019 2.140 0.669 2.431
C9 1.077 -2.375 3.179 -0.288 -0.095 -1.318
C10 0.526 -3.653 3.429 -0.170 -1.851 2.140
C11 -0.461 -3.891 2.512 0.941 -0.331 1.085
O12 -0.476 -2.852 1.684 -2.289 -0.170 -2.412
H13 -2.045 1.793 -3.795 0.317 0.413 0.066
H14 -1.231 3.451 -4.088 0.019 -0.046 -0.061
H15 1.498 2.878 -2.045 0.747 -0.433 0.034
H16 0.313 3.681 -1.017 0.247 -0.167 -0.400
H17 0.513 4.165 -2.707 0.038 -0.131 0.089
H18 -1.443 0.409 -1.972 -0.136 -0.114 -0.208
H19 0.808 1.479 -0.257 0.271 0.362 0.209
H20 -0.903 -1.098 -0.167 1.115 1.073 0.526
H21 1.338 -0.067 1.676 0.340 0.097 0.310
H22 1.915 -1.896 3.666 -0.298 -0.017 -0.059
H23 0.738 -4.361 4.284 -0.097 1.099 -1.201
H24 -1.165 -4.705 2.368 0.270 0.424 -0.120

COCC(=O)/C=C\OC(F)(F)F

Energy above the relaxed shape: 0.461 eV

atom x y z Fx Fy Fz
C1 0.967 -1.706 -2.640 -0.055 0.017 0.025
O2 0.249 -2.087 -1.481 0.104 -0.029 -0.015
C3 0.027 -1.029 -0.606 -0.508 0.170 -0.007
C4 1.259 -0.643 0.203 -8.421 4.094 1.256
O5 2.245 -1.137 0.038 9.302 -4.752 -1.621
C6 1.153 0.410 1.242 -0.506 0.539 0.378
C7 0.097 1.141 1.598 0.176 -0.017 0.048
O8 -1.127 1.006 0.985 -0.092 0.031 -0.003
C9 -2.120 1.789 1.477 0.071 -0.052 -0.009
F10 -3.205 1.542 0.778 -0.006 0.011 -0.001
F11 -1.824 3.083 1.380 -0.013 0.003 -0.005
F12 -2.360 1.533 2.760 -0.008 0.007 0.002
H13 0.431 -0.918 -3.180 0.018 -0.005 0.013
H14 1.970 -1.364 -2.393 0.018 0.011 -0.012
H15 1.032 -2.586 -3.271 0.008 -0.022 -0.017
H16 -0.756 -1.332 0.089 -0.034 -0.008 -0.022
H17 -0.340 -0.136 -1.129 -0.030 -0.017 -0.015
H18 2.072 0.595 1.780 0.004 -0.004 -0.007
H19 0.146 1.882 2.382 -0.029 0.023 0.011

Nc1ccc(/C=C/[C@H](O)Oc2ccccc2)cc1

Energy above the relaxed shape: 0.593 eV

atom x y z Fx Fy Fz
N1 3.994 -3.333 -3.962 -2.570 -0.020 -1.194
C2 3.162 -2.617 -3.097 0.227 0.426 1.263
C3 1.838 -2.297 -3.413 0.683 0.198 1.009
C4 1.027 -1.623 -2.469 0.750 -1.261 -3.131
C5 1.522 -1.284 -1.269 -2.597 1.785 2.067
C6 0.588 -0.563 -0.351 1.433 0.216 1.405
C7 0.894 -0.095 0.901 -1.889 -0.450 -2.032
C8 -0.097 0.618 1.800 1.363 -0.393 -0.823
O9 -0.131 0.004 3.047 -0.382 -0.224 0.414
O10 -1.320 0.659 1.136 -0.330 0.020 0.281
C11 -2.246 1.551 1.599 -1.186 0.340 -0.516
C12 -3.367 1.759 0.745 1.972 -0.302 0.855
C13 -4.290 2.702 1.108 -1.278 -0.516 -1.017
C14 -4.194 3.350 2.312 -1.210 2.110 1.005
C15 -3.118 3.158 3.159 -0.713 0.096 0.228
C16 -2.158 2.233 2.814 -0.136 -0.333 -1.051
C17 2.799 -1.587 -0.943 2.113 0.005 2.488
C18 3.633 -2.237 -1.785 0.807 -1.334 -2.230
H19 3.736 -3.225 -4.949 0.188 -0.172 0.764
H20 4.949 -3.238 -3.847 1.948 0.335 0.477
H21 1.464 -2.568 -4.369 -0.401 -0.125 -0.655
H22 0.064 -1.351 -2.830 -0.762 0.194 0.267
H23 -0.396 -0.407 -0.739 -0.436 0.147 -0.103
H24 1.844 -0.266 1.313 1.097 -0.044 0.570
H25 0.277 1.621 1.987 -0.192 0.290 0.112
H26 -0.316 -0.931 2.909 0.028 0.083 0.002
H27 -3.383 1.206 -0.172 -0.209 -0.093 -0.323
H28 -5.158 2.850 0.449 0.456 0.115 0.419
H29 -4.980 4.101 2.593 0.859 -0.883 -0.307
H30 -3.087 3.678 4.117 0.136 -0.169 -0.325
H31 -1.377 2.021 3.469 1.165 -0.270 0.926
H32 3.187 -1.343 0.070 -0.367 -0.097 -0.857
H33 4.657 -2.534 -1.514 -0.567 0.322 0.014

O=C/C=C/C=C\c1ccccc1

Energy above the relaxed shape: 1.508 eV

atom x y z Fx Fy Fz
O1 -3.273 -3.835 -0.379 -1.607 -2.173 0.017
C2 -2.448 -2.997 -0.243 0.430 1.839 -0.711
C3 -2.538 -1.716 -0.991 4.324 -0.310 3.297
C4 -1.516 -0.835 -0.692 -2.374 0.288 -1.677
C5 -1.526 0.466 -1.327 3.598 0.637 2.052
C6 -0.543 1.395 -1.102 -0.314 -1.462 0.289
C7 0.613 1.165 -0.173 -3.997 1.439 2.221
C8 0.405 1.506 1.214 8.094 -3.133 -1.957
C9 1.638 1.243 2.030 -6.442 2.974 2.942
C10 2.776 0.771 1.530 2.941 -0.708 3.005
C11 2.856 0.441 0.249 0.336 -1.020 -3.269
C12 1.749 0.593 -0.581 2.476 -0.739 -2.381
H13 -1.596 -3.141 0.443 0.132 0.238 -0.031
H14 -3.304 -1.543 -1.652 -1.595 0.399 -1.374
H15 -0.725 -1.012 0.007 0.138 -0.507 0.292
H16 -2.258 0.737 -1.975 -2.240 0.431 -1.761
H17 -0.585 2.345 -1.585 -0.111 0.520 -0.339
H18 -0.394 1.938 1.604 -3.472 1.694 1.518
H19 1.472 1.550 3.171 0.834 -0.883 -2.544
H20 3.647 0.572 2.210 -0.925 0.402 -0.718
H21 3.771 0.049 -0.177 -0.062 -0.038 0.069
H22 1.863 0.348 -1.665 -0.164 0.111 1.064

COCC(=O)CCF

Energy above the relaxed shape: 2.048 eV

atom x y z Fx Fy Fz
C1 2.437 0.601 -1.418 0.031 0.007 -0.005
O2 1.138 0.404 -0.905 -0.005 0.003 0.009
C3 1.160 0.162 0.476 -0.086 0.081 -0.102
C4 -0.238 -0.111 0.996 -0.285 -0.186 0.431
O5 -0.412 -0.237 2.188 0.075 -0.042 -0.143
C6 -1.353 -0.235 -0.005 2.088 -0.971 -2.393
C7 -2.575 -0.800 0.450 -3.218 6.918 6.044
F8 -3.652 -0.656 -0.309 -0.887 -1.142 -2.319
H9 2.918 1.464 -0.950 0.003 0.007 0.002
H10 2.339 0.779 -2.484 0.001 0.000 0.004
H11 3.060 -0.282 -1.253 -0.003 0.003 -0.002
H12 1.777 -0.712 0.717 -0.012 -0.021 0.008
H13 1.566 1.016 1.030 -0.009 -0.002 0.005
H14 -1.424 0.699 -0.563 -0.291 -0.062 0.097
H15 -1.082 -0.995 -0.740 1.208 0.313 -0.615
H16 -2.616 -1.526 1.179 0.180 -2.482 0.562
H17 -2.957 0.198 1.376 1.210 -2.423 -1.584